**Calculated heats of reaction (isolated molecules, 298.15 K, ±0.019 to 0.04 eV)**

reaction: type; heat of reaction (eV); Gibbs energy of reaction (eV)
- CN(C)CCCC1CC1 + [H][H] ⇌ CCCCCCN(C)C: opening of the three-membered ring with hydrogen; -1.539; -1.230
- CN(C)CCCC1CC1 + C ⇌ CCC1CC1 + CCN(C)C: exchange of groups with methane; 0.144; 0.032
- CN(C)CCCC1CC1 + C ⇌ CCCC1CC1 + CN(C)C: exchange of groups with methane; 0.176; 0.091
- CN(C)CCCC1CC1 + [H][H] ⇌ CC(C)CCCN(C)C: opening of the three-membered ring with hydrogen; -1.602; -1.258
- ClC=CCBr + Br ⇌ ClCC(Br)CBr: addition of hydrogen bromide to the C=C bond; -0.748; -0.270
- ClC=CCBr + O ⇌ OC(Cl)CCBr: addition of water to the C=C bond; -0.649; -0.157
- ClC=CCBr + Cl ⇌ ClC=CCCl + Br: exchange of bromine for chlorine; 0.120; 0.113
- ClC=CCBr + Cl ⇌ ClC(Cl)CCBr: addition of hydrogen chloride to the C=C bond; -0.596; -0.121
- OCCC(Cc1ccccc1)=NO + ClCl ⇌ OCCC(Cc1ccc(Cl)cc1)=NO + Cl: chlorination of the aromatic ring; -1.231; -1.227
- OCCC(Cc1ccccc1)=NO + O[N+](=O)[O-] ⇌ O=[N+]([O-])c1ccccc1CC(CCO)=NO + O: nitration of the aromatic ring with nitric acid; -1.169; -1.096
- OCCC(Cc1ccccc1)=NO ⇌ C=CC(Cc1ccccc1)=NO + O: loss of water; 0.361; -0.129
- OCCC(Cc1ccccc1)=NO + ClCl ⇌ OCCC(Cc1ccccc1Cl)=NO + Cl: chlorination of the aromatic ring; -1.210; -1.172
- O=C(O)CNc1cccc(S)c1 + ClCl ⇌ O=C(O)C(Cl)Nc1cccc(S)c1 + Cl: chlorination of a saturated carbon; -1.283; -1.250
- O=C(O)CNc1cccc(S)c1 + ClCl ⇌ O=C(O)CNc1cccc(S)c1Cl + Cl: chlorination of the aromatic ring; -1.291; -1.253
- O=C(O)CNc1cccc(S)c1 + ClCl ⇌ O=C(O)CNc1ccc(Cl)c(S)c1 + Cl: chlorination of the aromatic ring; -1.265; -1.227
- O=C(O)CNc1cccc(S)c1 + CN ⇌ CNC(=O)CNc1cccc(S)c1 + O: condensation of the acid with methylamine; -0.360; -0.310
- CC(C)(C)c1cc(C=O)n[nH]1 + O[N+](=O)[O-] ⇌ CC(C)(C)c1[nH]nc(C=O)c1[N+](=O)[O-] + O: nitration of the aromatic ring with nitric acid; -0.904; -0.831
- CC(C)(C)c1cc(C=O)n[nH]1 + C ⇌ CC(C)C + Cc1cc(C=O)n[nH]1: exchange of groups with methane; 0.189; 0.079
- CC(C)(C)c1cc(C=O)n[nH]1 + ClCl ⇌ CC(C)(CCl)c1cc(C=O)n[nH]1 + Cl: chlorination of a saturated carbon; -1.246; -1.207
- CC(C)(C)c1cc(C=O)n[nH]1 + [H][H] ⇌ CC(C)(C)c1cc(CO)n[nH]1: hydrogenation of the C=O bond; -0.636; -0.281
- O=[N+]([O-])c1cccc(C=CCBr)c1 + C ⇌ C=Cc1cccc([N+](=O)[O-])c1 + CCBr: exchange of groups with methane; 0.185; 0.081
- O=[N+]([O-])c1cccc(C=CCBr)c1 + Br ⇌ O=[N+]([O-])c1cccc(C(Br)CCBr)c1: addition of hydrogen bromide to the C=C bond; -0.643; -0.143
- O=[N+]([O-])c1cccc(C=CCBr)c1 + C ⇌ CBr + CC=Cc1cccc([N+](=O)[O-])c1: exchange of groups with methane; 0.128; 0.049
- O=[N+]([O-])c1cccc(C=CCBr)c1 + O[N+](=O)[O-] ⇌ O=[N+]([O-])c1ccc(C=CCBr)cc1[N+](=O)[O-] + O: nitration of the aromatic ring with nitric acid; -0.825; -0.754
- COC1NC1(N)F + ClCl ⇌ NC1(F)NC1OCCl + Cl: chlorination of a saturated carbon; -1.363; -1.338
- COC1NC1(N)F + ClCl ⇌ COC1(Cl)NC1(N)F + Cl: chlorination of a saturated carbon; -1.279; -1.245
- ON=CC1CC(B(O)O)NCN1 + C ⇌ C=NO + CC1CC(B(O)O)NCN1: exchange of groups with methane; 0.342; 0.271
- ON=CC1CC(B(O)O)NCN1 + ClCl ⇌ ON=CC1NCNC(B(O)O)C1Cl + Cl: chlorination of a saturated carbon; -1.497; -1.445
- ON=CC1CC(B(O)O)NCN1 + [H][H] ⇌ ONCC1CC(B(O)O)NCN1: hydrogenation of the C=N bond; -0.571; -0.197
- ON=CC1CC(B(O)O)NCN1 + ClCl ⇌ ON=CC1CC(B(O)O)NC(Cl)N1 + Cl: chlorination of a saturated carbon; -1.343; -1.324